# Isomers, calculated (isolated molecules, 298.15 K)

## C11H13ClS (±0.02 eV)

{"isomer": "Clc1ccc(CSCC2CC2)cc1", "relative_enthalpy_ev": 1.113}
{"isomer": "Cl[C@H]1SCC[C@H]1Cc1ccccc1", "relative_enthalpy_ev": 0.000}

## C6H12ClNO (±0.008 eV)

{"isomer": "CO[C@H]1CCC[C@H](Cl)N1", "relative_enthalpy_ev": 0.037}
{"isomer": "CO[C@H]1CCC[C@@H](Cl)N1", "relative_enthalpy_ev": 0.000}

## C15H16F3O2P (±0.04 eV)

{"isomer": "C[P@](C[C@H](CO)OC(F)(F)F)c1cccc2ccccc12", "relative_enthalpy_ev": 0.008}
{"isomer": "CP(C)[C@H](CO)c1cc(OC(F)(F)F)cc2ccccc12", "relative_enthalpy_ev": 0.000}

## C9H7ClO2 (±0.01 eV)

{"isomer": "C=C/C=C(/Cl)C(=O)c1ccco1", "relative_enthalpy_ev": 0.095}
{"isomer": "C=C/C=C(\\Cl)C(=O)c1ccco1", "relative_enthalpy_ev": 0.000}

## C6H7F3O3 (±0.01 eV)

{"isomer": "CC(=O)O/C=C/[C@H](O)C(F)(F)F", "relative_enthalpy_ev": 0.003}
{"isomer": "CC(=O)O/C=C\\[C@H](O)C(F)(F)F", "relative_enthalpy_ev": 0.000}

## C9H15FN4O (±0.03 eV)

{"isomer": "C#C[C@H]1C[C@@](N)(NCNC)[C@](F)(C=O)N1", "relative_enthalpy_ev": 2.588}
{"isomer": "CCNc1cc(F)c(N)c(OC)c1NN", "relative_enthalpy_ev": 1.621}
{"isomer": "CC(C)n1nc(CC(N)=O)c(CN)c1F", "relative_enthalpy_ev": 0.000}